Computed bond lengths and angles (gas phase, atoms numbered as in the SMILES, hydrogens last)

C=C(/C=C/COC)CCO:

| bond | length (Å) |
| --- | --- |
| C1=C2 | 1.343 |
| C2-C3 | 1.463 |
| C3=C4 | 1.338 |
| C4-C5 | 1.489 |
| C5-O6 | 1.413 |
| O6-C7 | 1.409 |
| C2-C8 | 1.503 |
| C8-C9 | 1.528 |
| C9-O10 | 1.416 |

| angle | value (degrees) |
| --- | --- |
| C1-C2-C3 | 119.4 |
| C1-C2-C8 | 120.9 |
| C3-C2-C8 | 119.6 |
| C2-C3-C4 | 125.9 |
| C3-C4-C5 | 123.2 |
| C4-C5-O6 | 108.6 |
| C5-O6-C7 | 111.3 |
| C2-C8-C9 | 111.5 |
| C8-C9-O10 | 111.8 |

C=C(/C=C\COC)[S@@](C)=O:

| bond | length (Å) |
| --- | --- |
| C1=C2 | 1.334 |
| C2-C3 | 1.463 |
| C3=C4 | 1.339 |
| C4-C5 | 1.491 |
| C5-O6 | 1.411 |
| O6-C7 | 1.409 |
| C2-S8 | 1.798 |
| S8-C9 | 1.800 |
| S8=O10 | 1.479 |

| angle | value (degrees) |
| --- | --- |
| C1-C2-C3 | 128.4 |
| C1-C2-S8 | 116.5 |
| C3-C2-S8 | 115.0 |
| C2-C3-C4 | 125.9 |
| C3-C4-C5 | 126.5 |
| C4-C5-O6 | 107.7 |
| C5-O6-C7 | 111.2 |
| C2-S8-C9 | 95.7 |
| C2-S8-O10 | 107.7 |
| C9-S8-O10 | 106.5 |

C=C(/C=C/COC)c1ccc(F)cc1:

| bond | length (Å) |
| --- | --- |
| C1=C2 | 1.343 |
| C2-C3 | 1.465 |
| C3=C4 | 1.338 |
| C4-C5 | 1.489 |
| C5-O6 | 1.414 |
| O6-C7 | 1.408 |
| C2-C8 | 1.484 |
| C8:C9 | 1.398 |
| C9:C10 | 1.389 |
| C10:C11 | 1.383 |
| C11-F12 | 1.344 |
| C11:C13 | 1.382 |
| C13:C14 | 1.391 |
| C14:C8 | 1.396 |

| angle | value (degrees) |
| --- | --- |
| C1-C2-C3 | 119.7 |
| C1-C2-C8 | 120.3 |
| C3-C2-C8 | 120.0 |
| C2-C3-C4 | 126.0 |
| C3-C4-C5 | 123.0 |
| C4-C5-O6 | 108.7 |
| C5-O6-C7 | 111.2 |
| C2-C8-C9 | 121.0 |
| C2-C8-C14 | 120.3 |
| C9-C8-C14 | 118.7 |
| C8-C9-C10 | 121.0 |
| C9-C10-C11 | 118.6 |
| C10-C11-F12 | 118.8 |
| C10-C11-C13 | 122.3 |

C=C(/C=C\COC)c1ccc(F)cc1:

| bond | length (Å) |
| --- | --- |
| C1=C2 | 1.344 |
| C2-C3 | 1.473 |
| C3=C4 | 1.341 |
| C4-C5 | 1.493 |
| C5-O6 | 1.416 |
| O6-C7 | 1.410 |
| C2-C8 | 1.484 |
| C8:C9 | 1.397 |
| C9:C10 | 1.389 |
| C10:C11 | 1.383 |
| C11-F12 | 1.344 |
| C11:C13 | 1.382 |
| C13:C14 | 1.390 |
| C14:C8 | 1.397 |

| angle | value (degrees) |
| --- | --- |
| C1-C2-C3 | 118.8 |
| C1-C2-C8 | 119.9 |
| C3-C2-C8 | 121.2 |
| C2-C3-C4 | 129.3 |
| C3-C4-C5 | 127.7 |
| C4-C5-O6 | 108.7 |
| C5-O6-C7 | 111.0 |
| C2-C8-C9 | 120.7 |
| C2-C8-C14 | 120.6 |
| C9-C8-C14 | 118.7 |
| C8-C9-C10 | 120.9 |
| C9-C10-C11 | 118.6 |
| C10-C11-F12 | 118.9 |
| C10-C11-C13 | 122.3 |

C=C(/C=C\Cc1ccccc1)B(O)O:

| bond | length (Å) |
| --- | --- |
| C1=C2 | 1.340 |
| C2-C3 | 1.484 |
| C3=C4 | 1.338 |
| C4-C5 | 1.511 |
| C5-C6 | 1.511 |
| C6:C7 | 1.392 |
| C7:C8 | 1.393 |
| C8:C9 | 1.389 |
| C9:C10 | 1.392 |
| C10:C11 | 1.389 |
| C2-B12 | 1.572 |
| B12-O13 | 1.362 |
| B12-O14 | 1.363 |
| C11:C6 | 1.397 |

| angle | value (degrees) |
| --- | --- |
| C1-C2-C3 | 121.1 |
| C1-C2-B12 | 120.1 |
| C3-C2-B12 | 118.8 |
| C2-C3-C4 | 125.1 |
| C3-C4-C5 | 124.2 |
| C4-C5-C6 | 112.0 |
| C5-C6-C7 | 121.0 |
| C5-C6-C11 | 120.4 |
| C7-C6-C11 | 118.6 |
| C6-C7-C8 | 120.8 |
| C7-C8-C9 | 120.2 |
| C8-C9-C10 | 119.6 |
| C9-C10-C11 | 120.1 |
| C10-C11-C6 | 120.8 |

C=C(/C=C/Cc1ccccc1)C(C)(C)C:

| bond | length (Å) |
| --- | --- |
| C1=C2 | 1.339 |
| C2-C3 | 1.476 |
| C3=C4 | 1.336 |
| C4-C5 | 1.506 |
| C5-C6 | 1.502 |
| C6:C7 | 1.394 |
| C7:C8 | 1.391 |
| C8:C9 | 1.390 |
| C9:C10 | 1.391 |
| C10:C11 | 1.391 |
| C2-C12 | 1.523 |
| C12-C13 | 1.525 |
| C12-C14 | 1.534 |
| C12-C15 | 1.532 |
| C11:C6 | 1.394 |

| angle | value (degrees) |
| --- | --- |
| C1-C2-C3 | 120.2 |
| C1-C2-C12 | 123.5 |
| C3-C2-C12 | 116.2 |
| C2-C3-C4 | 124.2 |
| C3-C4-C5 | 125.3 |
| C4-C5-C6 | 114.1 |
| C5-C6-C7 | 120.7 |
| C5-C6-C11 | 120.6 |
| C7-C6-C11 | 118.6 |
| C6-C7-C8 | 120.8 |
| C7-C8-C9 | 120.1 |
| C8-C9-C10 | 119.6 |
| C9-C10-C11 | 120.1 |
| C10-C11-C6 | 120.8 |